# Calculated geometry (gas phase, Å, at the energy minimum)

41
C12H22F2N2O3
H 0.159 -1.457 -1.374
C 0.452 0.887 0.997
C -1.891 -0.443 1.977
C 0.216 -1.330 3.047
H 0.673 -3.919 2.989
H -2.109 -0.442 -2.163
H 2.306 3.749 -2.514
H -1.446 0.696 -3.334
N 2.113 3.470 -1.556
H 1.194 0.091 0.912
H -0.386 -4.183 4.403
C -1.636 0.533 -2.273
C -0.683 -0.113 2.849
C -0.343 0.644 -1.455
O -0.471 -2.316 3.651
H 2.230 1.560 -2.181
H -1.413 1.482 0.182
H -2.387 -1.336 2.355
C 0.296 -3.496 3.917
H 1.135 -3.261 4.566
H -2.349 1.292 -1.950
H -2.591 0.391 2.053
N 1.711 2.096 -1.495
H 2.973 3.556 -1.033
F 1.675 -1.881 -3.350
C 0.590 -0.538 -1.772
O 0.023 0.993 2.358
C 0.835 -0.817 -3.230
H -0.806 -1.490 0.452
C -0.723 0.639 0.053
H 1.561 -0.407 -1.294
O 1.374 -1.422 2.737
H 0.942 1.829 0.783
H 0.110 2.218 -2.877
H -2.338 -0.819 -0.089
H -0.207 2.785 -1.244
C 0.293 2.004 -1.816
H -0.060 -1.039 -3.808
H -1.022 0.170 3.847
C -1.461 -0.617 0.525
F 1.460 0.236 -3.845

Structure: COC(=O)[C@@H]1CC[C@H]([C@@](C)(CNN)CC(F)F)CO1

16
C4H7N3O2
H -2.074 1.856 0.470
C -1.320 1.807 1.251
N -2.060 0.081 3.085
C -1.742 0.835 2.269
C 1.288 -0.999 -1.551
N 1.121 0.136 -0.645
C -0.116 0.483 -0.243
H 1.896 0.480 -0.108
N 0.949 -2.295 -1.028
H 0.667 -0.813 -2.422
O -0.055 1.462 0.709
H 1.493 -2.518 -0.206
H -1.194 2.780 1.715
H 2.329 -0.993 -1.863
O -1.152 0.020 -0.657
H -0.030 -2.322 -0.776

Structure: N#CCOC(=O)NCN

26
C7H14O4S
H 2.945 0.655 2.104
H -2.288 -1.945 -2.560
C 0.414 0.925 0.457
C 2.193 0.488 2.873
H 0.014 -1.199 0.435
H 1.007 1.398 -1.531
C 0.841 -0.514 0.665
O 1.983 -0.807 -0.071
C -2.072 -0.197 -1.342
H -3.793 -1.384 -1.781
C -2.872 -1.074 -2.265
O 2.186 -2.059 2.224
C 0.068 1.219 -1.007
H 2.420 -1.532 0.422
H -0.102 -0.791 -1.801
H -0.737 0.439 -2.843
H 2.671 0.231 3.815
H -3.106 -0.520 -3.175
H -1.447 0.951 0.973
H 1.539 1.347 3.000
H 1.259 1.564 0.712
O -0.613 1.244 1.372
O -2.543 0.204 -0.294
C -0.674 0.143 -1.792
S 1.205 -0.941 2.431
H -0.494 2.155 -1.022

Structure: CC(=O)CC[C@@H](O)[C@@H](O)[S@](C)=O

26
C7H14O4S
C -0.338 1.790 -0.559
C -0.309 -1.945 2.409
O -1.243 -0.106 -1.846
S 1.145 -0.606 -0.859
H 0.607 0.537 1.675
O 2.340 0.165 -0.383
O 0.865 2.487 -0.311
H -0.806 -2.903 2.295
C -1.108 1.505 0.730
H -1.643 -0.450 -1.028
H 0.743 -2.043 2.135
H -0.344 -1.618 3.448
C -0.097 0.608 -1.504
C -0.935 -0.923 1.506
H -0.752 0.764 2.728
H 0.343 1.007 -2.420
C 1.559 -1.279 -2.463
H 0.639 -1.621 -2.934
H -2.123 1.187 0.485
H -1.189 2.472 1.225
C -0.487 0.507 1.699
H 2.038 -0.493 -3.044
H 2.242 -2.109 -2.307
O -1.759 -1.239 0.667
H 1.582 1.842 -0.206
H -0.971 2.466 -1.141

Structure: CC(=O)CC[C@@H](O)[C@H](O)[S@@](C)=O

26
C7H14O4S
C 1.142 -0.157 1.304
H 0.862 1.512 -3.721
H 1.472 -0.968 1.965
H -0.803 0.511 0.572
H 1.466 1.724 -0.551
C 0.271 0.593 -1.889
C 0.062 1.602 -2.986
C 1.790 -0.357 -0.057
O -1.118 -2.403 2.384
C -2.636 -1.424 0.463
H 1.053 1.262 2.597
H -0.986 -0.682 3.041
H -0.897 1.438 -3.467
O 1.587 1.089 1.815
H -3.215 -2.344 0.426
S -0.984 -1.884 0.982
H 2.355 0.852 -1.762
C -0.381 -0.164 1.312
H -3.052 -0.742 1.201
O -0.526 -0.303 -1.691
O -0.861 0.176 2.580
C 1.522 0.758 -1.061
H 2.864 -0.416 0.118
H 0.112 2.612 -2.580
H 1.472 -1.315 -0.469
H -2.571 -0.971 -0.523

Structure: CC(=O)CC[C@@H](O)[C@H](O)[S@](C)=O

15
C4H5N3O3
O 2.791 0.787 0.530
N 0.732 -0.505 -0.874
H 2.834 0.153 1.249
C -1.274 -0.799 -0.432
N -0.310 -1.276 -1.197
H 1.234 1.771 1.518
H -1.469 0.807 1.103
C 0.455 0.426 0.073
C -0.873 0.262 0.395
H 1.572 2.228 -0.148
O -2.803 -2.296 -1.256
C 1.505 1.384 0.535
H 1.628 -0.677 -1.294
O -3.423 -0.886 0.280
N -2.599 -1.380 -0.482

Structure: O=[N+]([O-])c1cc(CO)[nH]n1